A relaxed molecule: computed positions (pm); atoms in the order of the SMILES, hydrogens last

## CS/C(C)=C/C(N)=O

atom	x (pm)	y (pm)	z (pm)
C1	-196.1	60.3	225.9
S2	-115.9	146.5	89.6
C3	-26.8	18.4	7.9
C4	-80.2	-121.1	15.7
C5	80.3	58.3	-63.3
C6	163.1	-26.9	-151.7
N7	260.4	42.7	-217.6
O8	151.7	-147.6	-166.1
H9	-123.2	17.0	293.8
H10	-264.8	-15.9	190.5
H11	-252.7	136.8	278.7
H12	-185.4	-122.0	-12.5
H13	-73.3	-158.2	118.0
H14	-23.5	-186.4	-49.4
H15	109.0	162.6	-57.0
H16	314.8	-7.1	-285.5
H17	262.6	142.8	-217.3

Angles: C1–S2–C3 103°, S2–C3–C4 118°, S2–C3–C5 116°, C4–C3–C5 126°, C3–C5–C6 126°, C5–C6–N7 113°, C5–C6–O8 126°, N7–C6–O8 121°